**Computed bond lengths and angles of Nc1cccc(C(=O)Nc2ncc([C@@H](O)c3cccnc3)o2)c1 (gas phase, atoms numbered as in the SMILES, hydrogens last)**

{"bond": "N1-C2", "length_angstrom": 1.395}
{"bond": "C2:C3", "length_angstrom": 1.399}
{"bond": "C3:C4", "length_angstrom": 1.388}
{"bond": "C4:C5", "length_angstrom": 1.390}
{"bond": "C5:C6", "length_angstrom": 1.391}
{"bond": "C6-C7", "length_angstrom": 1.490}
{"bond": "C7=O8", "length_angstrom": 1.211}
{"bond": "C7-N9", "length_angstrom": 1.389}
{"bond": "N9-C10", "length_angstrom": 1.378}
{"bond": "C10:N11", "length_angstrom": 1.289}
{"bond": "N11:C12", "length_angstrom": 1.395}
{"bond": "C12:C13", "length_angstrom": 1.349}
{"bond": "C13-C14", "length_angstrom": 1.489}
{"bond": "C14-O15", "length_angstrom": 1.418}
{"bond": "C14-C16", "length_angstrom": 1.513}
{"bond": "C16:C17", "length_angstrom": 1.388}
{"bond": "C17:C18", "length_angstrom": 1.389}
{"bond": "C18:C19", "length_angstrom": 1.387}
{"bond": "C19:N20", "length_angstrom": 1.338}
{"bond": "N20:C21", "length_angstrom": 1.333}
{"bond": "C13:O22", "length_angstrom": 1.369}
{"bond": "C6:C23", "length_angstrom": 1.394}
{"bond": "C23:C2", "length_angstrom": 1.394}
{"bond": "O22:C10", "length_angstrom": 1.354}
{"bond": "C21:C16", "length_angstrom": 1.395}
{"bond": "N1-H24", "length_angstrom": 1.010}
{"bond": "N1-H25", "length_angstrom": 1.008}
{"bond": "C3-H26", "length_angstrom": 1.082}
{"bond": "C4-H27", "length_angstrom": 1.081}
{"bond": "C5-H28", "length_angstrom": 1.080}
{"bond": "N9-H29", "length_angstrom": 1.007}
{"bond": "C12-H30", "length_angstrom": 1.074}
{"bond": "C14-H31", "length_angstrom": 1.096}
{"bond": "O15-H32", "length_angstrom": 0.960}
{"bond": "C17-H33", "length_angstrom": 1.082}
{"bond": "C18-H34", "length_angstrom": 1.080}
{"bond": "C19-H35", "length_angstrom": 1.082}
{"bond": "C21-H36", "length_angstrom": 1.084}
{"bond": "C23-H37", "length_angstrom": 1.084}

{"angle": "N1-C2-C3", "value_degrees": 120.2}
{"angle": "N1-C2-C23", "value_degrees": 121.2}
{"angle": "C3-C2-C23", "value_degrees": 118.6}
{"angle": "C2-C3-C4", "value_degrees": 120.6}
{"angle": "C3-C4-C5", "value_degrees": 120.8}
{"angle": "C4-C5-C6", "value_degrees": 118.8}
{"angle": "C5-C6-C7", "value_degrees": 118.4}
{"angle": "C5-C6-C23", "value_degrees": 120.8}
{"angle": "C7-C6-C23", "value_degrees": 120.8}
{"angle": "C6-C7-O8", "value_degrees": 123.4}
{"angle": "C6-C7-N9", "value_degrees": 116.5}
{"angle": "O8-C7-N9", "value_degrees": 120.1}
{"angle": "C7-N9-C10", "value_degrees": 126.2}
{"angle": "N9-C10-N11", "value_degrees": 127.8}